Relaxed molecules: computed positions (Å); atoms in the order of the SMILES, hydrogens last

C#C[C@H]1C[C@@H]1c1ccc(C#N)cc1

22
C#C[C@H]1C[C@@H]1c1ccc(C#N)cc1
C 1.323 -4.404 0.612
C 1.183 -3.300 0.147
C 0.993 -1.989 -0.412
C 0.052 -1.811 -1.583
C -0.340 -1.298 -0.233
C -0.374 0.168 0.033
C 0.307 0.705 1.126
C 0.261 2.065 1.393
C -0.478 2.906 0.559
C -0.526 4.315 0.825
N -0.568 5.452 1.040
C -1.165 2.382 -0.536
C -1.108 1.020 -0.792
H 1.450 -5.376 1.020
H 1.862 -1.346 -0.401
H 0.343 -1.086 -2.328
H -0.438 -2.698 -1.955
H -1.081 -1.882 0.298
H 0.882 0.050 1.767
H 0.794 2.481 2.235
H -1.734 3.041 -1.177
H -1.636 0.609 -1.641

Bonds of each atom but hydrogen, with their lengths:
C1: C2 1.206, H14 1.062
C2: C1 1.206, C3 1.438
C3: C2 1.438, C4 1.513, C5 1.512, H15 1.081
C4: C3 1.513, C5 1.496, H16 1.080, H17 1.079
C5: C3 1.512, C4 1.496, C6 1.490, H18 1.083
C6: C5 1.490, C7 1.395, C13 1.395
C7: C6 1.395, C8 1.387, H19 1.082
C8: C7 1.387, C9 1.396, H20 1.080
C9: C8 1.396, C10 1.435, C12 1.395
C10: C9 1.435, N11 1.158
N11: C10 1.158
C12: C9 1.395, C13 1.387, H21 1.081
C13: C6 1.395, C12 1.387, H22 1.081

Angles: C1–C2–C3 179°, C2–C3–C4 119°, C2–C3–C5 119°, C4–C3–C5 59°, C3–C4–C5 60°, C3–C5–C4 60°, C3–C5–C6 119°, C4–C5–C6 120°, C5–C6–C7 120°, C5–C6–C13 120°, C7–C6–C13 119°, C6–C7–C8 121°, C7–C8–C9 120°, C8–C9–C10 120°, C8–C9–C12 120°, C10–C9–C12 120°, C9–C10–N11 180°, C9–C12–C13 120°, C6–C13–C12 121°

CC#CC[C@H](C#N)c1cccs1

21
CC#CC[C@H](C#N)c1cccs1
C -0.729 0.339 4.580
C -0.595 -0.069 3.185
C -0.497 -0.407 2.032
C -0.353 -0.751 0.622
C 0.366 0.363 -0.174
C -0.419 1.601 -0.126
N -1.062 2.561 -0.112
C 0.603 -0.037 -1.605
C -0.052 0.383 -2.728
C 0.420 -0.255 -3.909
C 1.423 -1.143 -3.657
S 1.802 -1.210 -1.988
H 0.001 -0.172 5.205
H -0.571 1.411 4.678
H -1.724 0.107 4.954
H 0.230 -1.667 0.511
H -1.327 -0.930 0.167
H 1.320 0.566 0.318
H -0.831 1.129 -2.705
H 0.034 -0.059 -4.896
H 1.965 -1.757 -4.357

Bonds of each atom but hydrogen, with their lengths:
C1: C2 1.460, H13 1.088, H14 1.088, H15 1.088
C2: C1 1.460, C3 1.206
C3: C2 1.206, C4 1.458
C4: C3 1.458, C5 1.546, H16 1.091, H17 1.090
C5: C4 1.546, C6 1.467, C8 1.505, H18 1.092
C6: C5 1.467, N7 1.156
N7: C6 1.156
C8: C5 1.505, C9 1.366, S12 1.721
C9: C8 1.366, C10 1.423, H19 1.079
C10: C9 1.423, C11 1.363, H20 1.078
C11: C10 1.363, S12 1.713, H21 1.077
S12: C8 1.721, C11 1.713

Angles: C1–C2–C3 179°, C2–C3–C4 177°, C3–C4–C5 112°, C4–C5–C6 110°, C4–C5–C8 112°, C6–C5–C8 110°, C5–C6–N7 178°, C5–C8–C9 129°, C5–C8–S12 120°, C9–C8–S12 111°, C8–C9–C10 113°, C9–C10–C11 113°, C10–C11–S12 112°, C8–S12–C11 92°